Calculated conformers (gas phase, atoms numbered as in the SMILES, hydrogens last, ±0.4 kJ/mol)

C#CCN(C)C(=O)CCN:

conformer: shape | energy above the lowest (kJ/mol)
- 1: C2-C3-N4-C5 -63°; C3-N4-C6-O7 6°; N4-C6-C8-C9 -176°; C6-C8-C9-N10 67°; C8-C9-N10-H21 -73° | 0.0
- 2: C2-C3-N4-C5 77°; C3-N4-C6-O7 168°; N4-C6-C8-C9 -177°; C6-C8-C9-N10 68°; C8-C9-N10-H21 170° | 0.3
- 3: C2-C3-N4-C5 75°; C3-N4-C6-O7 169°; N4-C6-C8-C9 179°; C6-C8-C9-N10 -67°; C8-C9-N10-H21 73° | 1.4
- 4: C2-C3-N4-C5 -63°; C3-N4-C6-O7 8°; N4-C6-C8-C9 178°; C6-C8-C9-N10 -65°; C8-C9-N10-H21 60° | 3.6
- 5: C2-C3-N4-C5 76°; C3-N4-C6-O7 169°; N4-C6-C8-C9 178°; C6-C8-C9-N10 -65°; C8-C9-N10-H21 60° | 3.8

C#CCN(C)C(=O)CN:

- 1: C2-C3-N4-C5 63°; C3-N4-C6-O7 -8°; N4-C6-C8-N9 179°; C6-C8-N9-H18 60° | 0.0
- 2: C2-C3-N4-C5 76°; C3-N4-C6-O7 168°; N4-C6-C8-N9 -179°; C6-C8-N9-H18 -59° | 0.6